# Isomers of C8H19N3Si (calculated, isolated molecules, 298.15 K, machine-learned potential, ±0.02 eV)

isomer                                ΔH relative to the lowest isomer listed (eV)
C[Si](C)(C)[C@@H]1C[C@H]2NCN[C@H]2N1  0.000
CN(C)[C@@](N)(C#N)C[Si](C)(C)C        0.120